# Electron affinities of radicals, calculated (gas phase, 298.15 K, from a machine-learned potential, ±1.8 kJ/mol)

radical	anion	electron affinity (kJ/mol)
[S]C1COC(Br)C1	[S-]C1COC(Br)C1	255.5